Calculated positions (Å) and forces (eV/Å, ±0.009), distorted molecules. Atoms in the order of the SMILES, hydrogens last

O=CN(Cc1cccs1)CC1CC1

Energy above the relaxed shape: 0.444 eV

| atom | x (Å) | y (Å) | z (Å) | Fx (eV/Å) | Fy (eV/Å) | Fz (eV/Å) |
| --- | --- | --- | --- | --- | --- | --- |
| O1 | 1.897 | 2.091 | 1.879 | -0.010 | 0.063 | 0.013 |
| C2 | 1.926 | 0.945 | 1.475 | 0.049 | -0.080 | -0.017 |
| N3 | 0.854 | 0.248 | 1.024 | -0.148 | 0.069 | -0.026 |
| C4 | -0.428 | 0.934 | 0.936 | 0.392 | 1.009 | -0.892 |
| C5 | -0.605 | 1.656 | -0.445 | -3.308 | -7.219 | 3.759 |
| C6 | -0.074 | 2.706 | -0.894 | 2.650 | 4.971 | -1.839 |
| C7 | -0.473 | 2.999 | -2.226 | -0.248 | 0.174 | -0.793 |
| C8 | -1.347 | 2.075 | -2.727 | 0.116 | 0.269 | -0.147 |
| S9 | -1.683 | 0.850 | -1.581 | 0.510 | 0.522 | 0.340 |
| C10 | 1.016 | -1.041 | 0.380 | 0.025 | -0.022 | -0.028 |
| C11 | 0.220 | -2.140 | 1.030 | 0.011 | 0.020 | -0.003 |
| C12 | -0.038 | -3.389 | 0.238 | 0.001 | -0.012 | -0.016 |
| C13 | -1.170 | -2.451 | 0.546 | -0.024 | 0.000 | 0.015 |
| H14 | 2.852 | 0.350 | 1.453 | -0.011 | 0.009 | 0.004 |
| H15 | -1.216 | 0.220 | 1.167 | -0.059 | 0.113 | -0.317 |
| H16 | -0.421 | 1.706 | 1.702 | -0.004 | -0.045 | 0.071 |
| H17 | 0.612 | 3.301 | -0.309 | 0.034 | 0.095 | -0.076 |
| H18 | -0.136 | 3.858 | -2.784 | -0.008 | 0.004 | -0.027 |
| H19 | -1.816 | 2.057 | -3.696 | 0.034 | 0.061 | -0.041 |
| H20 | 2.080 | -1.284 | 0.408 | -0.017 | -0.002 | 0.005 |
| H21 | 0.731 | -0.963 | -0.675 | -0.004 | 0.000 | 0.007 |
| H22 | 0.404 | -2.266 | 2.088 | 0.004 | -0.003 | 0.021 |
| H23 | -0.001 | -4.334 | 0.755 | 0.001 | -0.004 | 0.008 |
| H24 | 0.325 | -3.411 | -0.780 | 0.000 | -0.001 | 0.000 |
| H25 | -1.558 | -1.861 | -0.272 | 0.001 | 0.006 | -0.007 |
| H26 | -1.904 | -2.762 | 1.274 | 0.012 | 0.004 | -0.010 |

CC(=O)N[C@H](CCF)N=O

Energy above the relaxed shape: 0.288 eV

| atom | x (Å) | y (Å) | z (Å) | Fx (eV/Å) | Fy (eV/Å) | Fz (eV/Å) |
| --- | --- | --- | --- | --- | --- | --- |
| C1 | -1.060 | 1.300 | 2.393 | 1.898 | -0.344 | -1.768 |
| C2 | -0.953 | 0.228 | 1.286 | -0.646 | -0.309 | 1.652 |
| O3 | -1.283 | -0.931 | 1.530 | 0.254 | 0.496 | -0.472 |
| N4 | -0.491 | 0.615 | 0.081 | -0.274 | -1.300 | -0.465 |
| C5 | -0.553 | -0.309 | -1.032 | 0.447 | 0.129 | 0.714 |
| C6 | 0.516 | -1.409 | -1.002 | 0.395 | 1.071 | -1.384 |
| C7 | 1.905 | -0.871 | -0.755 | 0.178 | 0.437 | 1.553 |
| F8 | 2.284 | 0.108 | -1.660 | -0.238 | -0.280 | -0.148 |
| N9 | -0.463 | 0.375 | -2.311 | 0.273 | 3.330 | -0.535 |
| O10 | -0.398 | 1.633 | -2.240 | -0.177 | -3.125 | -0.066 |
| H11 | -0.516 | 0.948 | 3.253 | -0.127 | -0.254 | 0.356 |
| H12 | -2.076 | 1.480 | 2.598 | -1.137 | 0.221 | 0.365 |
| H13 | -0.546 | 2.200 | 2.049 | -0.309 | 0.170 | 0.136 |
| H14 | -0.373 | 1.563 | -0.172 | 0.085 | 0.932 | -0.094 |
| H15 | -1.510 | -0.817 | -1.118 | -0.329 | -0.007 | 0.296 |
| H16 | 0.484 | -1.891 | -1.984 | 0.009 | -0.083 | 0.143 |
| H17 | 0.266 | -2.117 | -0.254 | -0.227 | -0.621 | 0.781 |
| H18 | 1.991 | -0.409 | 0.257 | -0.291 | -0.222 | -0.680 |
| H19 | 2.634 | -1.669 | -0.756 | 0.213 | -0.242 | -0.382 |

C=CCc1ccc(-c2ccco2)[nH]1

Energy above the relaxed shape: 4.649 eV

| atom | x (Å) | y (Å) | z (Å) | Fx (eV/Å) | Fy (eV/Å) | Fz (eV/Å) |
| --- | --- | --- | --- | --- | --- | --- |
| C1 | -0.210 | -1.889 | 3.499 | 6.406 | -2.539 | -1.719 |
| C2 | 0.645 | -0.933 | 2.991 | -3.116 | -1.552 | 1.981 |
| C3 | 0.161 | 0.432 | 2.868 | 1.354 | 4.359 | -1.068 |
| C4 | 0.342 | 0.960 | 1.409 | -4.637 | -8.946 | 3.748 |
| C5 | 0.761 | 1.915 | 0.755 | 6.812 | 14.369 | 1.335 |
| C6 | 0.739 | 2.040 | -0.647 | -0.582 | -3.882 | 0.659 |
| C7 | 0.252 | 0.706 | -0.739 | -2.150 | 0.624 | -7.916 |
| C8 | -0.265 | 0.046 | -2.041 | 3.403 | 7.330 | -0.631 |
| C9 | -0.245 | 0.604 | -3.367 | -0.151 | -3.108 | 1.491 |
| C10 | -0.721 | -0.500 | -4.182 | -0.492 | 0.297 | 1.227 |
| C11 | -1.136 | -1.459 | -3.328 | 0.388 | -1.681 | 1.588 |
| O12 | -0.756 | -1.093 | -1.935 | -2.778 | -4.718 | -2.942 |
| N13 | -0.193 | 0.119 | 0.349 | 1.698 | 2.229 | 2.463 |
| H14 | 0.139 | -3.023 | 3.578 | -0.638 | 2.646 | -0.024 |
| H15 | -1.192 | -1.768 | 3.458 | -4.104 | 0.894 | 0.521 |
| H16 | 1.643 | -1.066 | 2.751 | 1.783 | -0.686 | -0.149 |
| H17 | -0.885 | 0.572 | 3.145 | 0.130 | -0.174 | 0.155 |
| H18 | 0.812 | 1.224 | 3.478 | -1.342 | -1.814 | -0.849 |
| H19 | 1.296 | 2.933 | 1.446 | -1.651 | -3.053 | -1.908 |
| H20 | 1.139 | 2.772 | -1.389 | -0.586 | -1.049 | 1.085 |
| H21 | 0.202 | 1.465 | -3.774 | 0.355 | 0.949 | 0.206 |
| H22 | -0.827 | -0.644 | -5.246 | 0.050 | 0.454 | 0.017 |
| H23 | -1.507 | -2.497 | -3.467 | 0.345 | 1.181 | 0.401 |
| H24 | -0.357 | -0.832 | 0.352 | -0.495 | -2.130 | 0.329 |

CC(=O)CCC(=O)OC(=O)CCC(=O)O

Energy above the relaxed shape: 9.512 eV

| atom | x (Å) | y (Å) | z (Å) | Fx (eV/Å) | Fy (eV/Å) | Fz (eV/Å) |
| --- | --- | --- | --- | --- | --- | --- |
| C1 | -1.951 | 2.435 | -4.004 | 1.383 | 1.859 | 10.259 |
| C2 | -0.695 | 1.771 | -3.181 | -5.218 | -2.013 | -3.918 |
| O3 | 0.156 | 2.454 | -2.819 | 3.882 | 2.553 | 2.138 |
| C4 | -0.716 | 0.224 | -3.104 | 9.390 | 3.158 | -3.632 |
| C5 | 0.296 | -0.229 | -2.068 | -9.222 | -1.287 | 1.820 |
| C6 | -0.423 | 0.329 | -0.774 | 7.559 | -4.713 | -0.391 |
| O7 | -1.466 | 0.665 | -0.544 | -3.664 | 1.867 | 1.187 |
| O8 | 0.746 | -0.204 | 0.299 | -1.484 | 0.185 | 1.722 |
| C9 | 0.414 | -0.515 | 1.640 | -14.331 | -2.174 | -8.187 |
| O10 | -0.988 | -0.927 | 1.800 | 8.291 | 1.802 | -0.185 |
| C11 | 1.227 | -0.025 | 2.538 | 5.433 | -4.533 | 6.426 |
| C12 | 1.104 | -0.704 | 3.977 | -3.859 | -3.602 | -7.897 |
| C13 | 1.324 | -2.254 | 3.896 | -5.473 | 7.012 | 7.825 |
| O14 | 1.501 | -2.866 | 3.000 | 3.585 | -6.217 | -9.554 |
| O15 | 0.758 | -2.761 | 5.020 | 2.566 | -5.418 | 0.892 |
| H16 | -2.081 | 2.090 | -4.846 | -1.541 | -4.457 | -8.264 |
| H17 | -2.875 | 2.364 | -3.332 | 1.197 | 0.078 | -1.115 |
| H18 | -1.710 | 3.440 | -4.197 | 0.359 | 1.489 | 0.442 |
| H19 | -0.346 | -0.097 | -4.160 | -0.792 | 0.476 | 1.593 |
| H20 | -1.616 | 0.009 | -3.013 | -7.956 | -2.775 | 1.200 |
| H21 | 1.198 | -0.033 | -2.280 | 6.564 | 2.434 | -0.930 |
| H22 | 0.263 | -1.317 | -2.010 | -0.268 | -0.015 | 0.573 |
| H23 | 1.284 | 0.943 | 2.658 | -0.214 | 5.092 | 0.210 |
| H24 | 2.175 | -0.336 | 2.137 | 1.156 | 0.137 | -0.021 |
| H25 | 0.124 | -0.534 | 4.229 | -1.931 | 0.319 | 1.564 |
| H26 | 1.819 | -0.454 | 4.497 | 6.502 | 3.661 | 5.850 |
| H27 | 1.115 | -3.931 | 4.942 | -1.917 | 5.084 | 0.391 |

CC(C)/C=C/[C@H]1C[C@H]1C(F)F

Energy above the relaxed shape: 0.344 eV

| atom | x (Å) | y (Å) | z (Å) | Fx (eV/Å) | Fy (eV/Å) | Fz (eV/Å) |
| --- | --- | --- | --- | --- | --- | --- |
| C1 | 1.317 | -1.430 | -1.916 | -0.012 | 0.085 | 0.091 |
| C2 | -0.059 | -1.612 | -1.276 | -0.517 | -0.228 | -1.311 |
| C3 | -0.306 | -3.085 | -0.955 | -0.033 | 0.049 | 0.092 |
| C4 | -0.237 | -0.758 | -0.112 | 4.395 | -2.454 | 3.550 |
| C5 | -1.036 | 0.213 | 0.148 | -2.278 | 2.116 | -0.366 |
| C6 | -1.143 | 1.042 | 1.375 | 0.165 | -0.121 | 0.012 |
| C7 | 0.019 | 1.236 | 2.301 | 0.013 | 0.023 | -0.010 |
| C8 | -0.466 | 2.391 | 1.470 | 0.014 | -0.031 | -0.021 |
| C9 | 0.392 | 2.850 | 0.348 | 0.015 | -0.010 | 0.017 |
| F10 | -0.354 | 3.510 | -0.581 | -0.014 | 0.007 | -0.013 |
| F11 | 1.324 | 3.739 | 0.794 | -0.007 | -0.005 | 0.000 |
| H12 | 1.489 | -0.389 | -2.188 | 0.006 | -0.007 | -0.004 |
| H13 | 1.410 | -2.040 | -2.813 | -0.028 | -0.010 | 0.004 |
| H14 | 2.102 | -1.733 | -1.222 | 0.002 | 0.005 | 0.024 |
| H15 | -0.822 | -1.271 | -1.980 | 0.010 | -0.216 | -0.353 |
| H16 | -0.229 | -3.696 | -1.854 | 0.006 | 0.041 | -0.001 |
| H17 | -1.294 | -3.232 | -0.520 | 0.000 | -0.006 | -0.005 |
| H18 | 0.434 | -3.447 | -0.240 | 0.015 | 0.010 | 0.026 |
| H19 | 0.524 | -1.035 | 0.768 | -1.458 | 0.522 | -1.733 |
| H20 | -1.733 | 0.453 | -0.649 | -0.262 | 0.286 | 0.029 |
| H21 | -2.117 | 1.023 | 1.844 | -0.019 | -0.027 | -0.026 |
| H22 | -0.162 | 1.270 | 3.363 | -0.010 | -0.003 | 0.010 |
| H23 | 0.964 | 0.798 | 2.015 | -0.002 | -0.019 | -0.009 |
| H24 | -1.003 | 3.191 | 1.959 | -0.009 | -0.005 | -0.004 |
| H25 | 0.915 | 2.038 | -0.156 | 0.006 | -0.002 | -0.001 |

O=C(O)[C@H](CO)Cc1cccs1

Energy above the relaxed shape: 0.353 eV

| atom | x (Å) | y (Å) | z (Å) | Fx (eV/Å) | Fy (eV/Å) | Fz (eV/Å) |
| --- | --- | --- | --- | --- | --- | --- |
| O1 | -1.536 | -0.109 | -1.980 | 1.394 | 0.821 | 0.351 |
| C2 | -0.695 | 0.695 | -1.598 | -2.306 | 0.355 | 0.048 |
| O3 | -1.075 | 2.016 | -1.394 | 4.202 | -1.338 | 0.755 |
| C4 | 0.743 | 0.408 | -1.273 | 0.201 | 0.017 | -1.565 |
| C5 | 1.023 | -1.073 | -1.515 | 0.991 | 0.681 | -0.828 |
| O6 | 0.840 | -1.451 | -2.874 | 2.193 | 0.123 | 0.703 |
| C7 | 1.146 | 0.874 | 0.099 | 0.063 | 0.869 | 1.004 |
| C8 | 0.373 | 0.235 | 1.230 | -0.373 | 0.578 | -0.751 |
| C9 | -0.889 | 0.544 | 1.671 | 0.201 | 0.424 | -0.137 |
| C10 | -1.321 | -0.301 | 2.718 | -0.067 | 0.406 | -0.358 |
| C11 | -0.435 | -1.250 | 3.052 | 1.590 | -1.100 | -0.161 |
| S12 | 0.995 | -1.102 | 2.049 | -0.266 | -0.765 | 0.943 |
| H13 | -1.951 | 2.075 | -1.626 | -3.328 | 0.103 | -0.921 |
| H14 | 1.320 | 0.988 | -2.037 | -0.276 | -0.362 | 0.553 |
| H15 | 0.415 | -1.655 | -0.881 | -0.758 | -0.779 | 0.816 |
| H16 | 2.075 | -1.249 | -1.244 | -0.345 | -0.091 | -0.275 |
| H17 | -0.072 | -1.442 | -3.031 | -2.009 | 0.025 | -0.312 |
| H18 | 0.979 | 1.966 | 0.150 | 0.206 | -0.491 | 0.053 |
| H19 | 2.222 | 0.692 | 0.253 | -0.344 | 0.098 | -0.173 |
| H20 | -1.481 | 1.372 | 1.302 | 0.171 | -0.095 | -0.057 |
| H21 | -2.244 | -0.179 | 3.200 | -1.086 | 0.068 | 0.533 |
| H22 | -0.487 | -2.063 | 3.775 | -0.057 | 0.451 | -0.223 |